## Geometry (calculated, isolated molecules, Å, at the energy minimum)

### C=Cc1ccnc2c1[C@H](C(=O)[C@]1(C(C)(C)C)CCN[C@H]1C)CO2, C19H26N2O2

Rotational constants (GHz): 0.441, 0.217, 0.169

49
C=Cc1ccnc2c1[C@H](C(=O)[C@]1(C(C)(C)C)CCN[C@H]1C)CO2 C19H26N2O2
H -0.66 2.31 0.02
N 1.20 2.74 -0.84
H -3.08 -0.70 -1.18
H -0.54 2.88 -2.98
H 2.45 2.64 -2.58
C 0.15 -1.95 2.70
H 2.97 1.65 -1.21
H 2.55 -2.76 4.96
H -2.69 1.00 -0.93
H -2.02 2.63 -2.04
C -1.41 -0.03 -3.15
H -0.99 4.01 -1.71
H 1.42 2.28 1.37
C 0.25 0.40 1.46
H 0.53 -3.69 3.93
C 0.81 0.11 0.05
H -0.61 -0.35 -3.81
O 1.80 -0.57 -0.04
H -0.47 -2.01 -0.51
C -0.98 2.96 -1.99
H 0.83 1.08 -3.24
C 1.02 1.59 2.10
C 1.76 -0.25 3.14
C -0.16 2.20 -0.95
H -2.14 -0.22 0.22
C -1.04 -0.23 -1.68
C -1.06 -2.47 2.05
C -1.37 -3.76 1.92
H 0.32 -1.89 -2.07
H -0.81 0.62 1.43
C 2.10 2.01 -1.76
H -2.28 -4.07 1.42
O 2.11 1.02 2.84
C -0.62 -1.70 -1.54
N 2.46 -0.93 4.01
C 1.26 0.83 -2.27
H -0.72 -4.55 2.28
H 1.21 3.73 -1.02
H 0.36 2.11 2.81
C -2.30 -0.01 -0.84
C 1.99 -2.18 4.24
H -1.67 0.99 -3.40
H -2.28 -0.65 -3.37
H -1.74 -1.73 1.64
C 0.14 0.70 -1.23
C 0.63 -0.68 2.44
C 0.86 -2.71 3.65
H 1.84 -0.08 -2.37
H -1.39 -2.33 -1.97

### C=Cc1ccnc2c1[C@H](C(=O)[C@]1(C(C)(C)C)CCN[C@@H]1C)CO2, C19H26N2O2

Rotational constants (GHz): 0.443, 0.200, 0.172

49
C=Cc1ccnc2c1[C@H](C(=O)[C@]1(C(C)(C)C)CCN[C@@H]1C)CO2 C19H26N2O2
H 3.31 -1.85 1.63
H -1.11 4.26 -4.37
H -1.35 1.68 1.85
H 1.15 2.21 1.11
H 1.97 -2.30 -0.21
C 1.36 2.28 0.05
H -2.90 -0.77 2.93
C -0.55 -2.49 -0.55
N 1.57 -2.57 0.68
H 1.70 0.12 2.62
H -0.39 -1.84 -4.75
H -1.33 -0.29 -5.12
C -0.56 -0.79 -4.54
H -1.15 -0.93 4.43
H 0.86 -0.72 -3.02
C 1.63 -0.42 1.68
H -1.66 1.25 3.53
H 2.43 2.46 -0.10
C 0.20 3.08 -1.70
C -0.57 2.21 -4.10
C -0.20 0.27 -0.01
H -1.59 -2.17 -0.52
H -0.09 -2.01 -1.42
C 0.13 -0.16 -3.59
H -0.00 1.52 3.00
H -0.28 -2.70 1.55
C 0.37 1.72 -1.99
H 0.55 -0.74 4.03
H -0.87 1.93 -5.10
H 2.22 0.15 0.96
O -1.34 0.36 -0.40
C 0.17 -0.62 1.20
C -0.40 -1.11 3.65
C 0.18 -2.14 0.73
H -2.25 -1.99 1.84
H -2.71 -0.40 1.21
C -0.86 -0.39 2.37
H -0.51 -3.57 -0.69
N -0.31 3.99 -2.49
C 2.23 -1.83 1.75
C -0.03 1.25 -3.23
H -0.32 -2.19 3.52
C -0.69 3.52 -3.69
C -0.97 1.10 2.70
C -2.26 -0.92 2.05
H 1.99 -2.31 2.70
H 1.74 0.38 -0.97
C 0.90 1.04 -0.76
O 0.63 3.41 -0.46

### C=Cc1ccnc2c1[C@H](C(=O)[C@@]1(C(C)(C)C)CCN[C@H]1C)CO2, C19H26N2O2

Rotational constants (GHz): 0.443, 0.208, 0.167

49
C=Cc1ccnc2c1[C@H](C(=O)[C@@]1(C(C)(C)C)CCN[C@H]1C)CO2 C19H26N2O2
H 3.00 -1.00 -2.40
H -1.34 0.72 -2.53
C -1.10 -2.19 2.45
C -1.35 0.04 3.28
C -1.26 -0.84 2.20
C -1.04 1.30 -1.66
C -1.06 -2.55 3.81
H -0.68 -1.40 -2.35
H 3.10 0.58 -1.65
H 1.67 -0.20 -4.11
H -1.86 1.24 -0.95
C 0.10 0.06 0.29
C -0.56 -4.41 1.47
H 0.42 4.09 -0.96
H 1.22 2.23 1.38
C -1.76 1.34 1.48
C -1.16 -1.58 4.79
C 1.08 -0.13 -2.05
C 1.09 0.46 -3.46
N 0.02 3.17 -0.85
H 0.48 -2.04 -1.18
H -0.32 2.90 -2.94
H 0.10 0.56 -3.90
C -1.29 -0.04 0.93
H -1.12 -1.87 5.83
H -2.84 1.44 1.35
C 1.86 2.29 0.51
H 1.57 1.44 -3.50
H -1.99 -0.42 0.20
C 0.38 -1.49 -2.12
H -1.75 3.35 -1.99
H 0.83 -2.10 -2.90
H -0.97 -3.59 4.10
N -1.30 -0.26 4.55
C 2.54 -0.35 -1.65
H -0.27 -4.83 2.42
H -1.25 2.19 1.04
H -0.49 -5.05 0.60
H 1.77 2.27 -1.62
H 2.63 1.52 0.59
H 2.35 3.27 0.52
H -1.23 -2.77 0.37
C 0.30 0.81 -1.04
O -1.48 1.34 2.89
C -0.98 -3.14 1.35
O 1.05 -0.45 0.86
H 2.63 -0.82 -0.68
C -0.82 2.78 -1.97
C 1.07 2.15 -0.78

### COC(=O)[C@H](C=O)/C=C/OC(F)(F)F, C7H7F3O4

Rotational constants (GHz): 1.519, 0.250, 0.235

21
COC(=O)[C@H](C=O)/C=C/OC(F)(F)F C7H7F3O4
F 2.74 -3.23 -1.00
C -2.20 2.84 -1.73
O 2.48 -1.77 0.66
F 4.11 -3.18 0.66
H -2.19 3.64 -1.00
C -0.79 1.51 -0.45
H -1.20 -0.58 -0.24
O 0.05 2.37 -0.45
C -0.67 0.20 0.31
C -1.38 0.34 1.65
H 1.44 0.58 0.88
H -3.18 2.74 -2.18
O -1.96 1.58 -1.08
C 2.85 -3.02 0.31
H -1.36 -0.58 2.26
F 2.12 -3.95 0.92
H -1.44 3.02 -2.49
C 0.76 -0.19 0.54
C 1.17 -1.43 0.37
O -1.91 1.35 2.04
H 0.55 -2.24 0.02

### COC(=O)[C@H](C=O)/C=C\OC(F)(F)F, C7H7F3O4

Rotational constants (GHz): 1.443, 0.279, 0.270

21
COC(=O)[C@H](C=O)/C=C\OC(F)(F)F C7H7F3O4
C 1.86 1.00 0.22
C -0.74 -0.24 1.72
O 2.42 -0.25 0.42
O -2.11 1.30 -0.82
H -3.90 -1.82 -1.65
O -2.28 -0.95 -0.82
C -3.56 -0.81 -1.45
C 0.55 1.12 0.13
F 4.37 0.45 1.22
C -1.68 0.21 -0.53
H -4.24 -0.29 -0.79
H 0.15 -0.43 2.35
H 0.12 2.11 -0.01
O -1.85 -0.19 2.17
C -0.40 -0.03 0.24
F 4.20 0.08 -0.88
H -3.46 -0.25 -2.38
F 4.13 -1.57 0.51
H 2.56 1.83 0.16
H 0.07 -0.95 -0.11
C 3.77 -0.32 0.31

### N#C/C=C/COO, C4H5NO2

Rotational constants (GHz): 7.375, 1.265, 1.136

12
N#C/C=C/COO C4H5NO2
H -1.39 2.29 -1.36
N 2.15 -0.71 3.00
C 1.60 -0.42 2.02
C -0.01 -0.80 0.27
H -1.81 -0.45 -0.83
C 0.94 -0.03 0.82
C -0.73 -0.45 -0.99
O -0.32 0.77 -1.57
H 1.23 0.90 0.37
H -0.29 -1.73 0.75
H -0.50 -1.19 -1.76
O -0.86 1.82 -0.71